Geometry, computed (gas phase, Å, at the energy minimum):

45
C13H25N3O3S
H -1.808 2.447 0.808
H 1.614 -3.029 -3.371
H -0.035 -3.564 0.002
C 0.477 -2.652 -0.336
C 0.864 3.124 0.891
H 0.536 0.854 -0.918
C 0.705 -1.759 0.869
N -1.164 0.577 0.094
H 1.803 1.400 -1.966
H 1.329 -2.255 1.615
H -2.426 -1.124 -1.479
H 1.125 4.307 3.274
H -0.612 4.718 3.220
O 1.795 3.889 -1.453
C 0.174 4.116 2.773
C -1.252 1.580 1.162
O -0.150 2.723 2.931
C 0.101 2.044 1.700
H 1.104 -4.553 -2.683
C -1.622 -0.761 0.493
N 0.311 4.382 1.364
H -1.796 1.180 2.022
C -1.782 -1.633 -0.756
H -1.730 0.896 -0.683
N 1.306 1.508 -1.093
H 1.238 -0.857 0.555
C 1.678 -3.057 -1.184
H -0.604 4.511 0.943
H -2.599 -0.682 0.989
H -1.113 -2.301 1.878
H 0.746 1.185 1.888
H 2.332 -2.191 -1.310
S 0.800 3.041 -0.886
C 1.063 -3.474 -2.544
O -0.577 3.218 -1.251
C -0.645 -1.393 1.489
H 2.273 -3.849 -0.731
H 0.061 -1.064 -1.688
H -2.295 -2.556 -0.470
H 1.925 3.080 1.141
C -0.403 -2.975 -2.519
H -1.083 -3.802 -2.301
H -0.716 -2.537 -3.466
H -0.512 -0.728 2.345
C -0.436 -1.985 -1.359

Structure: NS(=O)(=O)[C@H]1NCO[C@H]1CN[C@@H]1CC[C@@H]2CCC[C@H]2C1

29
C15H11N3
C -0.167 0.436 -1.846
H 0.493 3.299 -3.504
H 1.420 2.542 3.466
C -1.065 -2.245 0.706
H 1.634 -1.371 1.720
C -0.005 -1.782 -2.858
C 0.935 1.630 3.149
C 1.061 -0.571 2.168
C -0.552 -0.160 -0.622
C -0.318 -0.719 2.320
H -2.124 0.152 3.068
C -0.031 1.821 -2.039
H -0.494 -3.409 -1.580
C -0.650 -1.529 -0.524
H -0.226 2.517 -1.235
C -0.436 1.468 3.324
C -0.389 -2.335 -1.669
N 0.504 0.133 -4.172
H -0.766 0.480 0.222
C 0.117 -0.375 -2.965
H 0.207 -2.382 -3.731
C 1.681 0.601 2.583
H -1.521 -3.216 0.521
H -1.021 2.255 3.777
C -1.061 0.292 2.927
C 0.363 2.251 -3.277
H 2.749 0.711 2.458
N -0.964 -1.911 1.932
N 0.625 1.418 -4.322

Structure: C(=N/c1ccccc1)/c1ccc2nnccc2c1

29
C12H16S
S 0.696 4.690 -1.347
C 2.128 3.623 -1.126
C -0.821 2.454 -0.843
H 1.528 -4.953 0.471
H -1.330 2.842 0.032
C -0.200 -3.643 0.339
H 0.029 -1.418 -1.189
H -1.385 4.023 -2.188
H 1.924 2.845 -0.394
H 0.044 0.827 -1.813
C -0.707 0.130 0.096
H -0.116 2.957 -2.801
H -1.883 -0.396 3.235
C -0.466 1.166 -0.915
C -0.503 3.447 -1.907
C -1.146 -1.935 1.934
C -1.245 0.407 1.358
H 1.383 -3.806 1.807
H 1.927 -3.249 0.228
C -0.602 -2.236 0.688
H 2.939 4.251 -0.768
H -1.493 1.422 1.634
H -0.326 -3.800 -0.734
C 1.246 -3.934 0.734
H -0.865 -4.345 0.843
C -0.389 -1.194 -0.213
H 2.419 3.172 -2.073
H -1.322 -2.729 2.647
C -1.463 -0.619 2.264

Structure: CCc1cccc(/C=C/CSC)c1

29
C12H16S
H 0.744 -1.954 3.309
H 0.897 0.469 -3.818
C 0.826 0.482 -1.688
C 0.521 -1.480 2.360
H -2.243 0.547 1.513
C -0.731 -1.947 1.695
H -2.967 0.638 3.132
H -1.517 0.313 -3.156
H -1.201 0.640 2.953
H -0.745 -3.032 1.595
H 1.203 -1.090 -3.076
H -0.867 -1.508 0.710
C -0.884 -0.573 -3.197
C -2.133 0.246 2.554
H 0.983 -1.360 -0.603
C 1.160 0.317 0.720
S -2.187 -1.547 2.704
H 1.383 2.189 1.750
C 1.312 -0.477 1.954
C 0.979 -0.279 -0.529
H -1.042 -1.063 -4.157
H 0.748 2.475 -2.477
C 1.221 1.712 0.792
C 0.585 -0.194 -3.010
H 1.108 3.561 -0.286
H -1.210 -1.252 -2.410
H 2.128 -0.184 2.605
C 0.863 1.871 -1.586
C 1.066 2.483 -0.352

Structure: CCc1cccc(/C=C\CSC)c1

35
C13H18O4
H -0.694 4.681 -0.082
H -4.692 -3.248 -2.142
H 1.691 -3.099 -1.092
O 2.426 -0.711 0.847
H 1.545 -1.776 2.390
C -0.703 -1.960 1.001
H 2.557 -2.671 1.233
C 1.860 0.424 1.254
C -1.834 -2.260 0.244
H 0.124 3.164 -1.979
H -4.236 -3.441 -0.436
C -1.684 -2.861 -1.002
H -0.046 4.479 1.546
H 1.718 2.794 1.994
H 2.753 3.417 0.686
H 1.404 1.989 -1.667
H -0.818 -1.475 1.960
C 1.941 2.734 0.930
C 0.572 -2.256 0.538
C 0.200 4.428 0.486
C -0.406 -3.163 -1.481
H 0.953 5.191 0.275
H -4.155 -1.837 -1.205
O -2.713 -3.195 -1.823
H -0.314 -3.633 -2.449
C 1.020 2.969 -1.391
C 1.788 -1.912 1.340
O 0.960 0.521 2.049
O 2.474 1.430 0.637
H 1.770 3.715 -1.665
C -4.018 -2.908 -1.363
C 0.712 3.047 0.098
C 0.704 -2.863 -0.715
H -2.811 -2.019 0.634
H -0.050 2.307 0.348

Structure: COc1ccc(COC(=O)OCC(C)C)cc1

30
C10H15FN2O2
H -0.459 -0.458 -2.852
H 1.615 -0.026 -0.230
H 1.056 2.712 -1.686
C 2.297 -1.617 0.654
C -1.652 0.326 3.170
C -1.023 0.461 -3.044
H -2.287 0.901 3.829
O -0.339 0.257 -0.238
C 0.852 -2.097 0.746
C -1.463 0.732 1.860
H 1.467 1.062 -2.197
H -0.713 2.295 -0.273
F 0.239 -2.541 3.444
H -2.075 1.242 -0.778
C -0.999 1.412 -0.844
H -2.083 0.260 -2.895
H 0.936 2.260 -3.388
H 0.847 -3.088 1.198
C 0.790 1.907 -2.368
C -0.031 -1.196 1.564
O 2.457 -0.488 -0.189
H -0.871 0.750 -4.083
H 2.914 -2.413 0.237
N -0.611 1.559 -2.185
C -0.319 -1.455 2.899
H -1.948 1.625 1.502
C -0.629 -0.041 1.049
H 2.669 -1.394 1.658
N -1.085 -0.760 3.703
H 0.448 -2.187 -0.263

Structure: CN(C)COc1ccnc(F)c1CCO